**Computed geometry (gas phase, Å, at the energy minimum)**

25
C11H8F3NO2
F -0.613 -0.663 4.763
F -0.793 0.674 3.087
C -0.576 0.417 -1.803
N 2.652 1.543 -3.280
C -2.408 -0.122 0.494
C -1.148 -0.529 3.543
C 0.340 0.938 -2.703
C -0.168 -0.031 -0.542
H 1.514 -0.306 0.765
O 2.232 1.942 -4.357
H 0.042 1.283 -3.680
H 3.165 0.619 -0.850
C 1.674 0.998 -2.331
H -0.235 -2.499 0.835
C -1.144 -0.559 0.437
F -2.480 -0.515 3.704
H -2.756 0.668 -0.155
C 1.187 0.034 -0.207
H -1.615 0.337 -2.088
C -0.691 -1.652 2.664
C 2.118 0.552 -1.097
O 3.824 1.565 -2.936
H -3.110 -0.539 1.201
C -0.664 -1.634 1.330
H -0.346 -2.520 3.207

Structure: C=C(/C=C\C(F)(F)F)c1ccc([N+](=O)[O-])cc1

16
C5H6ClNO3
O -0.482 3.692 -0.576
H -0.765 -3.664 0.267
H -0.727 -2.161 1.153
C 1.037 -0.876 -0.188
C 0.493 -2.272 -0.472
H 1.812 -0.980 0.577
Cl -1.879 2.532 1.243
O -0.741 -0.157 1.239
C 0.039 0.136 0.346
H 1.512 -0.531 -1.100
H 0.838 1.633 -1.048
C 0.114 1.464 -0.264
N -0.319 -2.789 0.478
C -0.649 2.523 0.055
O 0.840 -2.876 -1.469
H -1.123 4.326 -0.240

Structure: NC(=O)CC(=O)/C=C(/O)Cl

23
C10H10O3
C -1.049 -3.302 0.229
H 0.666 -1.398 0.305
C -0.367 -1.079 0.302
H 1.413 0.766 1.725
O -1.255 -2.027 -0.211
O -0.160 -3.602 0.975
H -1.738 0.503 -0.249
C 2.261 2.501 0.774
C 0.091 2.358 -0.953
H -0.760 2.305 -1.621
C -2.083 -4.224 -0.336
C 0.235 1.410 0.057
C 1.322 1.488 0.926
C 1.034 3.368 -1.106
O -0.807 -0.394 1.439
H -1.779 -5.251 -0.171
C -0.759 0.317 0.179
C 2.121 3.440 -0.243
H -3.028 -4.038 0.171
H -2.227 -4.027 -1.394
H 0.917 4.099 -1.893
H 3.100 2.560 1.453
H 2.853 4.227 -0.357

Structure: CC(=O)O[C@@H]1O[C@H]1c1ccccc1